**Geometry and vibrations, computed (gas phase, Å, at the energy minimum)**

CS/C=C\N(C)CCCO, C7H15NOS:

25
CS/C=C\N(C)CCCO C7H15NOS
H -0.790 -1.578 -4.062
O 1.122 -1.335 1.818
H -0.573 -3.115 -3.209
H -1.364 1.783 0.975
H -0.364 -1.817 3.088
H 1.212 -0.834 0.997
H -1.845 0.043 2.599
H 0.837 -2.091 -3.538
H 1.476 1.585 1.925
N 0.430 0.956 0.224
S -0.499 -1.318 -1.685
C 0.362 1.217 -1.161
C 1.256 1.934 0.919
H -0.078 0.604 -3.116
H -0.242 0.672 2.930
H -0.828 -1.890 1.386
H 0.764 2.913 0.982
H 0.648 2.211 -1.492
H 2.199 2.047 0.390
C -0.888 0.798 0.863
C -0.824 0.094 2.211
C -0.019 0.315 -2.075
C -0.259 -1.315 2.127
H -1.514 0.211 0.191
C -0.220 -2.090 -3.289

Vibrational wavenumbers, cm⁻¹: 37, 43, 62, 110, 140, 147, 165, 201, 217, 271, 306, 328, 391, 423, 488, 517, 558, 666, 712, 740, 760, 821, 883, 904, 912, 940, 977, 1000, 1020, 1067, 1105, 1116, 1156, 1179, 1196, 1242, 1268, 1302, 1339, 1355, 1381, 1388, 1404, 1413, 1457, 1463, 1478, 1484, 1491, 1502, 1508, 1516, 1518, 1662, 2958, 2974, 2996, 3039, 3050, 3078, 3091, 3096, 3103, 3126, 3142, 3148, 3154, 3186, 3709
Zero-point energy: 571.7 kJ/mol
Entropy at 298.15 K (vibrations below 60 cm^-1 counted as 60): 465.1 J/(mol K)
Rotational constants (GHz): 1.532, 0.749, 0.596

CN(C)c1csc(C2CC2)n1, C8H12N2S:

23
CN(C)c1csc(C2CC2)n1 C8H12N2S
C 0.405 -0.943 0.344
C 0.141 3.355 -0.101
H -0.443 2.999 2.014
H -2.014 3.786 0.235
H 0.441 4.368 0.120
C -1.312 3.012 -0.032
H -0.050 -3.639 0.246
H -1.672 2.256 -0.714
C 0.531 -1.185 1.689
C -0.377 2.523 1.047
H -0.301 -0.687 -2.138
N 0.624 -1.851 -0.680
N 0.070 0.349 0.012
S 0.260 0.271 2.560
H 0.169 -2.316 -2.651
C -0.248 -1.727 -1.836
H 1.676 -3.262 0.436
H 0.738 2.827 -0.827
H 0.762 -2.104 2.196
C -0.038 1.092 1.077
C 0.833 -3.214 -0.251
H -1.263 -2.086 -1.625
H 1.068 -3.823 -1.121

Vibrational wavenumbers, cm⁻¹: 42, 72, 120, 123, 176, 213, 229, 267, 327, 349, 362, 371, 476, 555, 596, 600, 665, 721, 743, 807, 830, 874, 905, 914, 920, 1018, 1059, 1083, 1088, 1107, 1124, 1129, 1135, 1168, 1180, 1212, 1227, 1258, 1310, 1390, 1426, 1442, 1463, 1465, 1496, 1501, 1506, 1510, 1519, 1547, 1591, 2968, 2978, 3085, 3096, 3133, 3149, 3152, 3168, 3187, 3242, 3255, 3275
Zero-point energy: 501.8 kJ/mol
Entropy at 298.15 K (vibrations below 60 cm^-1 counted as 60): 435.8 J/(mol K)
Rotational constants (GHz): 1.643, 0.671, 0.502

N#Cc1ccc(C=C=CB(O)O)cc1, C10H8BNO2:

22
N#Cc1ccc(C=C=CB(O)O)cc1 C10H8BNO2
H 3.326 -0.692 4.425
C -1.807 2.750 -3.198
C 0.203 0.657 -0.873
H 2.816 -2.218 1.087
H -3.289 0.639 -2.529
O 3.328 -1.132 3.572
C 0.846 -1.628 0.884
C 1.979 -1.692 1.536
H 0.521 2.499 -1.924
H -1.069 -2.269 0.454
B 2.129 -1.026 2.944
O 1.115 -0.350 3.552
N -2.114 3.613 -3.906
H 0.310 -0.338 3.030
C -2.315 0.639 -2.063
C -0.162 1.688 -1.720
H -2.630 -1.198 -1.013
C -0.321 -1.500 0.292
C -1.940 -0.389 -1.212
H 1.181 0.661 -0.411
C -0.681 -0.395 -0.607
C -1.426 1.682 -2.320

Vibrational wavenumbers, cm⁻¹: 32, 38, 46, 78, 114, 152, 166, 273, 288, 346, 381, 407, 418, 450, 522, 536, 548, 550, 589, 602, 646, 655, 728, 740, 774, 802, 845, 853, 861, 904, 977, 993, 1025, 1038, 1039, 1076, 1131, 1196, 1217, 1222, 1226, 1305, 1333, 1366, 1407, 1447, 1472, 1548, 1609, 1657, 1984, 2280, 3145, 3153, 3186, 3188, 3210, 3211, 3853, 3856
Zero-point energy: 422.8 kJ/mol
Entropy at 298.15 K (vibrations below 60 cm^-1 counted as 60): 476.1 J/(mol K)
Rotational constants (GHz): 1.929, 0.255, 0.239

CCCNC(=O)NCC1CC1, C8H16N2O:

27
CCCNC(=O)NCC1CC1 C8H16N2O
N 0.227 -0.278 -0.627
H 2.287 -0.369 -3.954
H -2.298 1.331 3.738
C 2.332 -2.354 -2.948
H 3.375 -2.502 -3.179
O -1.013 -1.275 1.005
H -0.176 2.646 3.896
C -1.560 1.279 2.936
H -2.941 1.942 1.414
N -1.432 0.903 0.470
H -1.304 3.428 2.793
H 0.060 2.500 2.165
H -2.936 0.200 1.681
C -2.303 1.081 1.620
H -0.949 0.395 3.121
H 0.099 -2.203 -1.493
C 1.682 -1.077 -3.409
C 1.975 -1.297 -1.949
C -0.760 -0.291 0.334
H 2.794 -0.726 -1.531
C -0.698 2.534 2.948
H 1.731 -3.251 -2.957
H 0.110 0.383 -1.377
H 1.162 -2.044 -0.106
C 0.830 -1.543 -1.013
H -0.944 1.720 0.147
H 0.649 -1.133 -3.722

Vibrational wavenumbers, cm⁻¹: 28, 44, 61, 82, 109, 122, 184, 230, 255, 285, 303, 363, 385, 430, 495, 500, 573, 725, 769, 782, 788, 824, 842, 883, 896, 921, 953, 987, 1018, 1051, 1062, 1081, 1102, 1118, 1142, 1170, 1186, 1196, 1206, 1225, 1243, 1285, 1293, 1318, 1356, 1384, 1401, 1420, 1440, 1474, 1481, 1494, 1503, 1509, 1516, 1516, 1524, 1559, 1758, 3008, 3030, 3044, 3054, 3086, 3108, 3111, 3116, 3126, 3138, 3150, 3167, 3227, 3243, 3606, 3626
Zero-point energy: 632.2 kJ/mol
Entropy at 298.15 K (vibrations below 60 cm^-1 counted as 60): 468.8 J/(mol K)
Rotational constants (GHz): 2.963, 0.398, 0.386

CSc1cccc(N[C@@H](C=O)C(N)=O)c1C, C11H14N2O2S:

30
CSc1cccc(N[C@@H](C=O)C(N)=O)c1C C11H14N2O2S
C -1.595 3.147 -0.019
H 0.639 -4.405 0.474
C -1.036 2.589 2.300
S 1.973 -3.222 -1.148
O -2.668 3.706 0.102
H 0.556 1.126 1.345
H -2.042 0.733 -1.170
H -0.423 -2.962 -2.595
H 2.359 -4.845 0.522
C 1.655 -4.019 0.442
H 2.448 0.391 0.488
C -1.224 1.991 0.917
C 0.736 -1.949 -1.104
H -2.129 1.372 0.975
N -0.638 3.481 -0.903
C -0.361 -2.091 -1.959
C -1.264 -0.017 -1.140
C 0.857 -0.833 -0.267
C 2.041 -0.612 0.628
H 1.773 -0.710 1.684
H 1.819 -3.329 1.266
C -0.176 0.124 -0.279
H -1.827 3.282 2.617
H -2.194 -1.221 -2.646
C -1.349 -1.120 -1.980
H 0.201 2.931 -0.946
H -0.814 4.220 -1.557
O -0.088 2.322 2.995
N -0.054 1.250 0.549
H 2.827 -1.329 0.406

Vibrational wavenumbers, cm⁻¹: 32, 42, 59, 76, 89, 104, 133, 164, 182, 194, 217, 232, 270, 281, 300, 317, 338, 354, 390, 473, 507, 514, 543, 574, 596, 621, 646, 694, 726, 730, 742, 756, 795, 814, 823, 900, 918, 963, 977, 984, 994, 1036, 1055, 1057, 1099, 1102, 1166, 1191, 1218, 1229, 1254, 1307, 1325, 1340, 1354, 1384, 1398, 1409, 1457, 1473, 1478, 1490, 1505, 1510, 1534, 1596, 1627, 1638, 1764, 1781, 2998, 3017, 3019, 3047, 3079, 3139, 3142, 3146, 3185, 3199, 3212, 3545, 3590, 3735
Zero-point energy: 627.4 kJ/mol
Entropy at 298.15 K (vibrations below 60 cm^-1 counted as 60): 546.4 J/(mol K)
Rotational constants (GHz): 0.951, 0.252, 0.217